# Calculated conformers (isolated molecules, atoms numbered as in the SMILES, hydrogens last, ±0.4 kJ/mol)

## CC(=O)CN1CCCO1

conformer	shape	energy above the lowest (kJ/mol)
1	C1-C2-C4-N5 -23°; C2-C4-N5-C6 180°	0.00
2	C1-C2-C4-N5 167°; C2-C4-N5-C6 72°	6.78
3	C1-C2-C4-N5 66°; C2-C4-N5-C6 80°	9.07
4	C1-C2-C4-N5 -100°; C2-C4-N5-C6 -59°	10.19

## CC(=O)ON1CCCO1

conformer	shape	energy above the lowest (kJ/mol)
1	C1-C2-O4-N5 1°; C2-O4-N5-C6 -162°	0.00
2	C1-C2-O4-N5 -173°; C2-O4-N5-C6 -89°	6.10
3	C1-C2-O4-N5 180°; C2-O4-N5-C6 -163°	24.47
4	C1-C2-O4-N5 177°; C2-O4-N5-C6 59°	30.51

## Cc1ccc(N2CCCO2)cc1

conformer	shape	energy above the lowest (kJ/mol)
1	C4-C5-N6-C7 131°	0.00
2	C4-C5-N6-C7 41°	1.34